**Calculated geometry (isolated molecules, Å, at the energy minimum)**

24
C10H12S2
C -3.416 0.011 -0.361
C -1.151 -0.786 -0.629
C -1.804 0.397 1.381
H 4.185 0.938 1.731
C -2.457 -0.657 -1.110
C -3.097 0.545 0.881
H -2.712 -1.072 -2.076
S 2.811 -0.496 0.452
H 1.759 -1.774 -2.234
H 0.155 -0.414 1.035
H -4.422 0.117 -0.743
C 3.559 1.091 0.856
H 2.513 0.476 -1.706
C 1.146 -1.150 -1.596
H 1.110 0.782 -0.665
S -1.448 1.072 2.972
H -0.188 0.629 3.040
C 1.830 0.029 -0.984
H 4.178 1.447 0.035
H -3.848 1.060 1.464
C -0.839 -0.269 0.631
C -0.145 -1.480 -1.450
H 2.794 1.829 1.091
H -0.512 -2.327 -2.018

Structure: CSC/C=C\c1cccc(S)c1

15
C7H7F
H -1.705 1.100 1.634
H -0.212 -1.248 1.668
C 0.459 -1.377 -1.307
F 1.202 1.430 -1.655
H 0.141 -2.813 -3.031
C 0.288 -2.143 -2.221
C -0.661 0.901 1.398
H -0.270 2.818 0.186
H -0.085 1.086 2.308
H -1.374 -0.879 0.397
C -0.461 -0.539 0.882
C -0.146 1.750 0.268
C 0.548 1.000 -0.577
C 0.646 -0.452 -0.194
H 1.632 -0.635 0.244

Structure: C#C[C@@H]1CCC=C1F